Conformers (computed, isolated molecules, atoms numbered as in the SMILES, hydrogens last, from a machine-learned potential, ±0.1 kcal/mol)

**C#C[C@H]1C[C@H](P(C)C)C[C@H](P(C)C)C1**

{"conformer": "1", "shape": "C4-C5-P6-C7 170°; C9-C10-P11-C12 68°; C2 on C3 axial; P6 on C5 equatorial; P11 on C10 equatorial", "energy_above_the_lowest_kcal_per_mol": 0.00}
{"conformer": "2", "shape": "C4-C5-P6-C7 170°; C9-C10-P11-C12 -81°; C2 on C3 axial; P6 on C5 equatorial; P11 on C10 equatorial", "energy_above_the_lowest_kcal_per_mol": 0.85}
{"conformer": "3", "shape": "C4-C5-P6-C7 -80°; C9-C10-P11-C12 68°; C2 on C3 axial; P6 on C5 equatorial; P11 on C10 equatorial", "energy_above_the_lowest_kcal_per_mol": 0.95}
{"conformer": "4", "shape": "C4-C5-P6-C7 -80°; C9-C10-P11-C12 176°; C2 on C3 axial; P6 on C5 equatorial; P11 on C10 equatorial", "energy_above_the_lowest_kcal_per_mol": 1.90}
{"conformer": "5", "shape": "C4-C5-P6-C7 -81°; C9-C10-P11-C12 57°; C2 on C3 axial; P6 on C5 equatorial; P11 on C10 equatorial", "energy_above_the_lowest_kcal_per_mol": 2.00}

**C#C[C@@H]1C[C@H](P(C)C)C[C@H](P(C)C)C1**

{"conformer": "1", "shape": "C4-C5-P6-C7 169°; C9-C10-P11-C12 69°; C2 on C3 equatorial; P6 on C5 equatorial; P11 on C10 equatorial", "energy_above_the_lowest_kcal_per_mol": 0.00}
{"conformer": "2", "shape": "C4-C5-P6-C7 -47°; C9-C10-P11-C12 68°; C2 on C3 equatorial; P6 on C5 equatorial; P11 on C10 equatorial", "energy_above_the_lowest_kcal_per_mol": 0.72}
{"conformer": "3", "shape": "C4-C5-P6-C7 -80°; C9-C10-P11-C12 69°; C2 on C3 equatorial; P6 on C5 equatorial; P11 on C10 equatorial", "energy_above_the_lowest_kcal_per_mol": 0.86}
{"conformer": "4", "shape": "C4-C5-P6-C7 178°; C9-C10-P11-C12 178°; C2 on C3 equatorial; P6 on C5 equatorial; P11 on C10 equatorial", "energy_above_the_lowest_kcal_per_mol": 1.69}
{"conformer": "5", "shape": "C4-C5-P6-C7 178°; C9-C10-P11-C12 -46°; C2 on C3 equatorial; P6 on C5 equatorial; P11 on C10 equatorial", "energy_above_the_lowest_kcal_per_mol": 1.83}

**C=C(C)CCC(C)(C)C**

{"conformer": "1", "shape": "C1-C2-C4-C5 -1°; C2-C4-C5-C6 -180°; C4-C5-C6-C7 180°", "energy_above_the_lowest_kcal_per_mol": 0.00}
{"conformer": "2", "shape": "C1-C2-C4-C5 -110°; C2-C4-C5-C6 179°; C4-C5-C6-C7 -180°", "energy_above_the_lowest_kcal_per_mol": 0.04}
{"conformer": "3", "shape": "C1-C2-C4-C5 -126°; C2-C4-C5-C6 68°; C4-C5-C6-C7 -74°", "energy_above_the_lowest_kcal_per_mol": 0.93}
{"conformer": "4", "shape": "C1-C2-C4-C5 -13°; C2-C4-C5-C6 -91°; C4-C5-C6-C7 174°", "energy_above_the_lowest_kcal_per_mol": 2.25}

**COC(=O)OCc1cccs1**

{"conformer": "1", "shape": "C1-O2-C3-O4 0°; O2-C3-O5-C6 176°; C3-O5-C6-C7 -81°; O5-C6-C7-C8 92°", "energy_above_the_lowest_kcal_per_mol": 0.00}
{"conformer": "2", "shape": "C1-O2-C3-O4 0°; O2-C3-O5-C6 -179°; C3-O5-C6-C7 84°; O5-C6-C7-C8 101°", "energy_above_the_lowest_kcal_per_mol": 0.10}
{"conformer": "3", "shape": "C1-O2-C3-O4 -1°; O2-C3-O5-C6 179°; C3-O5-C6-C7 179°; O5-C6-C7-C8 -107°", "energy_above_the_lowest_kcal_per_mol": 0.99}
{"conformer": "4", "shape": "C1-O2-C3-O4 1°; O2-C3-O5-C6 -180°; C3-O5-C6-C7 -178°; O5-C6-C7-C8 6°", "energy_above_the_lowest_kcal_per_mol": 1.96}
{"conformer": "5", "shape": "C1-O2-C3-O4 -179°; O2-C3-O5-C6 -176°; C3-O5-C6-C7 82°; O5-C6-C7-C8 -90°", "energy_above_the_lowest_kcal_per_mol": 2.88}

**CSCC(=O)Cc1ccc(N)cc1**

{"conformer": "1", "shape": "C1-S2-C3-C4 -69°; S2-C3-C4-O5 96°; C3-C4-C6-C7 -72°; C4-C6-C7-C8 113°; C9-C10-N11-H23 27°", "energy_above_the_lowest_kcal_per_mol": 0.00}
{"conformer": "2", "shape": "C1-S2-C3-C4 -67°; S2-C3-C4-O5 97°; C3-C4-C6-C7 -70°; C4-C6-C7-C8 115°; C9-C10-N11-H23 -156°", "energy_above_the_lowest_kcal_per_mol": 0.04}
{"conformer": "3", "shape": "C1-S2-C3-C4 64°; S2-C3-C4-O5 -107°; C3-C4-C6-C7 48°; C4-C6-C7-C8 76°; C9-C10-N11-H23 157°", "energy_above_the_lowest_kcal_per_mol": 0.12}
{"conformer": "4", "shape": "C1-S2-C3-C4 59°; S2-C3-C4-O5 -119°; C3-C4-C6-C7 -107°; C4-C6-C7-C8 -65°; C9-C10-N11-H23 -156°", "energy_above_the_lowest_kcal_per_mol": 0.24}

**COC(=O)[C@H]1CCC[C@@H](C2CC2)N1**

{"conformer": "1", "shape": "C1-O2-C3-O4 -1°; O2-C3-C5-C6 35°; C8-C9-C10-C11 -85°; C3 on C5 equatorial; C10 on C9 equatorial", "energy_above_the_lowest_kcal_per_mol": 0.00}
{"conformer": "2", "shape": "C1-O2-C3-O4 -1°; O2-C3-C5-C6 -168°; C8-C9-C10-C11 -86°; C3 on C5 equatorial; C10 on C9 equatorial", "energy_above_the_lowest_kcal_per_mol": 0.23}
{"conformer": "3", "shape": "C1-O2-C3-O4 1°; O2-C3-C5-C6 87°; C8-C9-C10-C11 -156°; C3 on C5 equatorial; C10 on C9 equatorial", "energy_above_the_lowest_kcal_per_mol": 1.44}
{"conformer": "4", "shape": "C1-O2-C3-O4 -1°; O2-C3-C5-C6 37°; C8-C9-C10-C11 78°; C3 on C5 equatorial; C10 on C9 equatorial", "energy_above_the_lowest_kcal_per_mol": 1.45}